Vibrations (computed, gas phase, harmonic)

**CSc1nncc2ncsc12, C6H5N3S2**

Frequencies (harmonic, cm-1): 64, 109, 146, 170, 206, 248, 252, 382, 457, 488, 550, 557, 566, 631, 684, 738, 768, 784, 858, 860, 926, 983, 984, 993, 1036, 1132, 1237, 1256, 1319, 1359, 1370, 1406, 1463, 1479, 1483, 1552, 1583, 3066, 3166, 3174, 3205, 3224
Zero-point energy: 2.908 eV
Entropy at 298.15 K (vibrations below 60 cm^-1 counted as 60): 406.7 J/(mol K)
Rotational constants (GHz): 1.513, 0.744, 0.500

**NC(=O)C/C=N/C[N+](=O)[O-], C4H7N3O3**

Frequencies (harmonic, cm-1): 40, 61, 68, 87, 107, 266, 334, 346, 370, 398, 473, 529, 560, 594, 638, 710, 729, 850, 917, 935, 1000, 1053, 1105, 1126, 1128, 1231, 1253, 1295, 1353, 1369, 1405, 1412, 1471, 1494, 1622, 1646, 1720, 1774, 3027, 3030, 3081, 3149, 3164, 3568, 3713
Zero-point energy: 3.484 eV
Entropy at 298.15 K (vibrations below 60 cm^-1 counted as 60): 423.8 J/(mol K)
Rotational constants (GHz): 3.384, 0.653, 0.561

**C[S@@](=O)[C@@H]1C[C@@H]1/C=C/C=O, C7H10O2S**

Frequencies (harmonic, cm-1): 42, 66, 104, 148, 169, 194, 215, 243, 264, 336, 388, 400, 476, 519, 591, 646, 699, 838, 845, 852, 924, 950, 975, 1000, 1007, 1032, 1058, 1083, 1108, 1120, 1139, 1188, 1218, 1268, 1316, 1322, 1334, 1388, 1432, 1455, 1471, 1481, 1688, 1746, 2930, 3043, 3140, 3150, 3158, 3159, 3165, 3172, 3177, 3241
Zero-point energy: 4.282 eV
Entropy at 298.15 K (vibrations below 60 cm^-1 counted as 60): 435.0 J/(mol K)
Rotational constants (GHz): 2.657, 0.514, 0.464

**C[S@@](=O)[C@@H]1C[C@H]1/C=C/C=O, C7H10O2S**

Frequencies (harmonic, cm-1): 28, 58, 98, 114, 159, 173, 209, 230, 279, 330, 357, 419, 499, 541, 589, 655, 699, 818, 859, 897, 920, 949, 977, 991, 999, 1023, 1075, 1085, 1092, 1113, 1138, 1162, 1226, 1264, 1274, 1331, 1331, 1417, 1422, 1453, 1471, 1483, 1689, 1750, 2921, 3043, 3135, 3146, 3149, 3160, 3163, 3174, 3189, 3244
Zero-point energy: 4.276 eV
Entropy at 298.15 K (vibrations below 60 cm^-1 counted as 60): 440.0 J/(mol K)
Rotational constants (GHz): 3.680, 0.417, 0.405